Reaction energies, computed (isolated molecules, 298.15 K, ±3 kJ/mol)

reaction: heat of reaction (kJ/mol)
NC(O)(S)CC1CO1 + ClCl ⇌ NC(O)(S)CC1(Cl)CO1 + Cl: -120
NC(O)(S)CC1CO1 ⇌ NC(S)=CC1CO1 + O: 48
Fc1ncc(Cl)cn1 + O[N+](=O)[O-] ⇌ O=[N+]([O-])c1nc(F)ncc1Cl + O: -84
Fc1ncc(Cl)cn1 + ClCl ⇌ Fc1ncc(Cl)c(Cl)n1 + Cl: -119
NCCC=C=CCF + C ⇌ C=C=CCCN + CCF: 10
NCCC=C=CCF + Br ⇌ NCCC=CC(Br)CF: -123
NCCC(O)F + C ⇌ CCC(O)F + CN: 34
NCCC(O)F ⇌ NCCC(=O)F + [H][H]: 50
COc1cccnn1 + ClCl ⇌ ClCOc1cccnn1 + Cl: -120
COc1cccnn1 + O[N+](=O)[O-] ⇌ COc1ccc([N+](=O)[O-])nn1 + O: -110
CC(=O)Nc1ccno1 + O ⇌ CC(=O)O + Nc1ccno1: 4
CC(=O)Nc1ccno1 + O[N+](=O)[O-] ⇌ CC(=O)Nc1oncc1[N+](=O)[O-] + O: -106
COCc1ccc(F)s1 + O[N+](=O)[O-] ⇌ COCc1cc([N+](=O)[O-])c(F)s1 + O: -103
COCc1ccc(F)s1 + ClCl ⇌ COCc1cc(Cl)c(F)s1 + Cl: -108
CCCC(F)F + C ⇌ CC(F)F + CCC: 9
CCCC(F)F + ClCl ⇌ CCCC(F)(F)Cl + Cl: -128